# Geometry of C#CN1CCc2c1ccn2CC(=O)[C@H]1CNC[C@H](NC)C1, C16H22N4O, computed (isolated molecules, Å, at the energy minimum)

Rotational constants (GHz): 0.490, 0.254, 0.206

43
C#CN1CCc2c1ccn2CC(=O)[C@H]1CNC[C@H](NC)C1
C 4.65 -0.77 -1.67
C 4.03 -0.37 -0.72
N 3.36 0.09 0.35
C 2.93 1.52 0.34
C 1.82 1.63 1.42
C 1.39 0.20 1.50
C 2.29 -0.64 0.92
C 1.94 -1.97 1.22
C 0.80 -1.88 2.00
N 0.49 -0.55 2.20
C -0.73 -0.04 2.78
C -1.67 0.48 1.69
O -1.91 1.67 1.63
C -2.28 -0.54 0.74
C -3.66 -0.08 0.24
N -3.62 1.00 -0.74
C -2.76 0.66 -1.86
C -1.34 0.28 -1.48
N -0.62 -0.15 -2.67
C 0.82 -0.23 -2.50
C -1.37 -0.86 -0.46
H 5.22 -1.13 -2.49
H 3.78 2.16 0.54
H 2.52 1.76 -0.64
H 2.23 1.98 2.38
H 1.04 2.33 1.12
H 2.43 -2.88 0.92
H 0.17 -2.65 2.41
H -0.50 0.80 3.44
H -1.21 -0.83 3.35
H -2.40 -1.47 1.31
H -4.15 -0.94 -0.22
H -4.27 0.25 1.08
H -3.26 1.83 -0.28
H -3.21 -0.19 -2.40
H -2.75 1.51 -2.55
H -0.86 1.16 -1.01
H -0.83 0.50 -3.42
H 1.29 -0.47 -3.45
H 1.08 -1.02 -1.80
H 1.27 0.70 -2.12
H -1.79 -1.73 -0.97
H -0.37 -1.12 -0.14